**Computed enthalpies of isomers (gas phase, 298.15 K)**

C11H8F3NO2 (±0.012 eV):

| isomer | relative enthalpy (eV) |
| --- | --- |
| O=C[C@@H]1C(=O)N[C@H]1c1ccc(C(F)(F)F)cc1 | 0.000 |
| O=C[C@@H]1C(=O)N[C@@H]1c1ccc(C(F)(F)F)cc1 | 0.115 |

C10H15F3O3 (±0.011 eV):

| isomer | relative enthalpy (eV) |
| --- | --- |
| CC(=O)O[C@@H]1CC[C@@H](C(F)(F)F)C[C@H]1CO | 0.000 |
| CC(=O)O[C@@H]1CC[C@H](C(F)(F)F)C[C@@H]1CO | 0.006 |
| CC(=O)O[C@@H]1CC[C@H](C(F)(F)F)C[C@H]1CO | 0.058 |
| CC(=O)O[C@@H]1CC[C@@H](C(F)(F)F)C[C@@H]1CO | 0.102 |

C9H9ClO3 (±0.02 eV):

| isomer | relative enthalpy (eV) |
| --- | --- |
| O=C(OCCl)c1cccc(CO)c1 | 0.000 |
| CC(=O)OCOc1cccc(Cl)c1 | 0.033 |
| O=C(CO)[C@@H](O)c1ccc(Cl)cc1 | 0.336 |
| O=C(/C=C/c1ccco1)OCCCl | 0.839 |

C17H29N4OP (±0.014 eV):

| isomer | relative enthalpy (eV) |
| --- | --- |
| CC(C)N1C[C@@H](C[P@@](C)CC=O)CC[C@]1(N)/C=C/c1ncc[nH]1 | 0.000 |
| CC(C)N1C[C@@H](C[P@@](C)CC=O)CC[C@@]1(N)/C=C\c1ncc[nH]1 | 0.035 |
| CC(C)N1C[C@@H](C[P@@](C)CC=O)CC[C@@]1(N)/C=C/c1ncc[nH]1 | 0.077 |
| CC(C)N1C[C@@H](C[P@@](C)CC=O)CC[C@]1(N)/C=C\c1ncc[nH]1 | 0.139 |

C7H8F3NO (±0.02 eV):

| isomer | relative enthalpy (eV) |
| --- | --- |
| C=C[C@@H]1CC(=O)N(C(F)(F)F)C1 | 0.000 |
| N#C[C@@H]1CCC[C@@H](C(F)(F)F)O1 | 0.226 |
| C=CC[C@@H]1NC(=O)[C@H]1C(F)(F)F | 0.552 |
| O=C1N[C@@H](C2CC2)[C@@H]1C(F)(F)F | 0.806 |
| C#C[C@@H]1CN(C(F)(F)F)CCO1 | 2.047 |

C7H11BrO2 (±0.009 eV):

| isomer | relative enthalpy (eV) |
| --- | --- |
| O=C(O)C[C@@H]1CC[C@H](Br)C1 | 0.000 |
| O=C(O)C[C@@H]1CC[C@@H](Br)C1 | 0.006 |